## Geometry, calculated (isolated molecules, Å, at the energy minimum)

25
C12H11NS
H -0.889 1.869 -0.629
C 0.601 0.353 -0.908
S -2.070 -0.025 -1.547
H -1.235 -0.969 0.489
H 0.590 1.161 1.077
H -2.711 -1.729 -0.086
C -1.953 2.294 1.936
C 1.102 0.507 0.383
C 1.260 -0.504 -1.794
C 2.243 -0.175 0.789
H 2.912 -1.843 -2.091
H 2.630 -0.055 1.791
C -0.641 1.079 -1.331
C -2.230 -0.768 0.091
C -2.457 1.273 1.538
C -3.075 0.027 1.088
H 0.867 -0.640 -2.793
H -1.520 3.199 2.285
H -4.042 0.253 0.637
H -3.264 -0.599 1.963
C 4.073 -1.728 0.305
C 2.400 -1.185 -1.404
H -0.510 1.522 -2.318
N 5.026 -2.297 0.635
C 2.894 -1.022 -0.106
SMILES: C#CCCSCc1ccc(C#N)cc1